## Geometry and vibrations, calculated (gas phase, Å, at the energy minimum)

### O/C=C/C=N\O, C3H5NO2

Vibrational wavenumbers, cm⁻¹: 128, 166, 221, 339, 396, 484, 514, 567, 710, 849, 903, 921, 981, 1137, 1175, 1234, 1330, 1343, 1365, 1420, 1674, 1709, 3177, 3201, 3205, 3815, 3852
Zero-point energy: 220.2 kJ/mol
Entropy at 298.15 K (vibrations below 60 cm^-1 counted as 60): 328.7 J/(mol K)
Rotational constants (GHz): 13.435, 1.615, 1.442

11
C3H5NO2
H -0.41 0.63 0.92
O -2.36 -0.46 0.14
C -0.38 -0.70 -0.81
C 1.53 0.45 0.12
N -1.61 -1.06 -0.88
O 2.21 1.26 0.96
C 0.22 0.19 0.17
H 1.61 1.62 1.61
H 2.18 0.02 -0.63
H 0.25 -1.14 -1.57
H -3.24 -0.81 -0.03

### O/C=C/C=N/OC(F)(F)F, C4H4F3NO2

Vibrational wavenumbers, cm⁻¹: 42, 86, 88, 130, 206, 257, 307, 372, 392, 455, 494, 511, 565, 626, 646, 722, 847, 899, 952, 997, 997, 1141, 1200, 1239, 1242, 1273, 1290, 1344, 1363, 1423, 1656, 1713, 3134, 3184, 3207, 3816
Zero-point energy: 232.2 kJ/mol
Entropy at 298.15 K (vibrations below 60 cm^-1 counted as 60): 409.7 J/(mol K)
Rotational constants (GHz): 4.909, 0.435, 0.429

14
C4H4F3NO2
F -1.08 1.57 2.95
C 1.50 -0.64 -2.12
O 2.01 -0.31 -3.32
H 1.72 0.58 -3.55
C -1.66 0.44 2.59
F -2.80 0.75 1.99
N -0.53 0.37 0.63
H 0.51 -1.37 0.25
C 0.70 0.12 -1.35
H 0.40 1.11 -1.66
C 0.22 -0.37 -0.09
H 1.80 -1.64 -1.82
O -0.86 -0.34 1.82
F -1.93 -0.26 3.68